Distorted molecules: computed positions (Å), displacements from the relaxed shape (Å), forces (meV/Å, ±9) and work on the way back, half of force times distance (meV); atoms in the order of the SMILES, hydrogens last

C=C(F)CO/C=C/Br:

Positions:
C1 -0.987 2.182 0.994
C2 -1.400 0.970 0.536
F3 -2.768 0.767 0.346
C4 -0.569 -0.100 0.059
O5 0.743 0.237 0.071
C6 1.615 -0.640 -0.333
C7 1.393 -1.978 -0.907
Br8 2.705 -2.998 -1.524
H9 0.058 2.379 1.002
H10 -1.732 2.909 1.362
H11 -0.965 -0.259 -1.070
H12 -0.785 -0.972 0.584
H13 2.582 -0.421 -0.253
H14 0.295 -2.282 -1.072

Displacements:
C1 0.056 -0.002 -0.030
C2 0.041 -0.059 0.011
F3 -0.018 0.050 -0.099
C4 0.053 -0.006 0.070
O5 0.002 -0.014 -0.023
C6 -0.003 0.032 0.031
C7 0.076 -0.122 -0.009
Br8 0.011 0.001 -0.046
H9 0.047 -0.020 -0.070
H10 0.031 0.004 -0.016
H11 -0.072 0.016 -0.014
H12 0.049 0.032 0.026
H13 -0.056 -0.083 -0.003
H14 -0.030 -0.033 -0.033

Forces:
C1 -1746 -1439 -247
C2 -1431 3871 994
F3 1818 -304 425
C4 -2097 -483 -4318
O5 473 1656 906
C6 -2249 -7231 -3096
C7 -4084 5668 2415
Br8 1712 -1283 -685
H9 453 136 270
H10 648 -448 -464
H11 983 -60 2104
H12 -153 -1824 921
H13 3618 1607 588
H14 2054 132 187

Work:
C1 44
C2 138
F3 45
C4 205
O5 22
C6 160
C7 512
Br8 -25
H9 0
H10 -13
H11 51
H12 21
H13 169
H14 36

Sum of the work: 1365 meV. Energy above the relaxed shape: 1401 meV

FC(F)/C=C\[SiH3]:

Positions:
F1 1.567 2.053 0.857
C2 1.385 0.788 0.284
F3 2.603 0.184 0.334
C4 0.389 0.085 1.109
C5 -0.655 -0.528 0.602
Si6 -1.303 -0.622 -1.129
H7 1.155 0.967 -0.779
H8 0.619 0.014 2.134
H9 -1.284 -1.032 1.365
H10 -0.427 0.114 -2.046
H11 -2.671 -0.029 -1.223
H12 -1.401 -2.001 -1.518

Displacements:
F1 -0.004 -0.009 0.028
C2 -0.021 -0.034 -0.008
F3 -0.017 -0.023 -0.025
C4 -0.026 0.026 0.009
C5 0.030 -0.002 -0.013
Si6 0.016 -0.016 0.007
H7 0.011 0.028 -0.022
H8 -0.043 0.002 -0.020
H9 0.015 0.013 0.018
H10 0.020 -0.009 0.029
H11 0.003 -0.002 -0.041
H12 -0.006 0.019 0.028

Forces:
F1 -32 -722 -418
C2 720 1702 -115
F3 -200 -101 118
C4 884 -4 -898
C5 -1882 -896 494
Si6 -344 810 -65
H7 -133 -272 600
H8 306 122 1076
H9 295 204 -568
H10 76 2 -157
H11 304 -106 148
H12 6 -740 -218

Work:
F1 3
C2 36
F3 -1
C4 16
C5 31
Si6 9
H7 11
H8 17
H9 2
H10 2
H11 2
H12 10

Sum of the work: 137 meV. Energy above the relaxed shape: 138 meV

COC[C@@H]1C=C(C)C1:

Positions:
C1 1.959 -2.224 0.455
O2 1.166 -1.271 0.326
C3 0.135 -1.611 -0.421
C4 -0.757 -0.208 -0.771
C5 -0.312 0.971 -0.966
C6 -0.649 1.567 -0.109
C7 -0.527 3.061 0.557
C8 -1.244 0.346 0.657
H9 2.919 -1.912 0.851
H10 1.552 -3.082 0.877
H11 2.468 -2.724 -0.524
H12 0.328 -1.927 -1.452
H13 -0.485 -2.294 -0.165
H14 -1.711 -0.694 -1.432
H15 0.387 1.327 -1.851
H16 -1.643 3.478 0.693
H17 0.035 2.989 1.413
H18 -0.025 3.571 -0.270
H19 -2.203 0.459 0.659
H20 -0.869 -0.035 1.410

Displacements:
C1 -0.039 0.055 0.027
O2 0.032 -0.086 0.081
C3 0.091 -0.090 0.161
C4 0.118 0.125 -0.040
C5 -0.045 -0.027 0.157
C6 0.008 -0.056 -0.106
C7 0.000 0.061 0.025
C8 0.066 -0.042 0.070
H9 0.105 0.037 -0.213
H10 0.070 0.034 -0.034
H11 0.063 -0.097 0.003
H12 -0.082 -0.088 0.115
H13 0.023 0.072 -0.018
H14 0.013 -0.060 -0.082
H15 0.100 0.010 0.145
H16 -0.133 0.040 -0.029
H17 0.023 -0.007 -0.067
H18 -0.032 -0.073 -0.105
H19 0.185 0.011 -0.088
H20 -0.045 -0.031 -0.069

Forces:
C1 7962 -5553 -1746
O2 -2595 5557 166
C3 -649 7340 -6634
C4 -5934 -14917 3144
C5 14400 -3289 -25741
C6 -7873 16092 25113
C7 -3534 -1906 -4605
C8 449 3795 -9098
H9 -170 27 1154
H10 -616 -1659 1565
H11 -1532 1209 827
H12 1367 -159 -138
H13 -4140 -4366 3153
H14 2478 1543 1417
H15 -1481 -559 1217
H16 2730 -874 -77
H17 1068 53 2015
H18 -18 712 590
H19 -5900 240 549
H20 3987 -3284 7127

Work:
C1 332
O2 274
C3 894
C4 1345
C5 2300
C6 1813
C7 116
C8 383
H9 131
H10 76
H11 106
H12 57
H13 233
H14 88
H15 -11
H16 198
H17 55
H18 57
H19 569
H20 285

Sum of the work: 9300 meV. Energy above the relaxed shape: 8394 meV